Reaction thermochemistry (computed, isolated molecules, 298.15 K, machine-learned potential, ±0.5 kcal/mol):

{"reaction": "CN(C)CC#N + ClCl -> CN(CCl)CC#N + Cl", "type": "chlorination of a saturated carbon", "delta_h_kcal_per_mol": -31.8, "gibbs_energy_of_reaction_kcal_per_mol": -31.4}
{"reaction": "CN(C)CC#N + C -> CC#N + CN(C)C", "type": "exchange of groups with methane", "delta_h_kcal_per_mol": 1.9, "gibbs_energy_of_reaction_kcal_per_mol": 1.5}
{"reaction": "CN(C)CC#N + ClCl -> CN(C)C(Cl)C#N + Cl", "type": "chlorination of a saturated carbon", "delta_h_kcal_per_mol": -28.6, "gibbs_energy_of_reaction_kcal_per_mol": -28.1}
{"reaction": "CN(C)CC#N + C -> C#N + CCN(C)C", "type": "exchange of groups with methane", "delta_h_kcal_per_mol": 9.1, "gibbs_energy_of_reaction_kcal_per_mol": 8.8}
{"reaction": "CN(C)CC#N + O -> CN(C)CC(N)=O", "type": "addition of water to the C≡N bond", "delta_h_kcal_per_mol": -19.5, "gibbs_energy_of_reaction_kcal_per_mol": -8.2}